Geometry (calculated, isolated molecules, Å, at the energy minimum)

26
C10H13NO2
H -1.12 -2.63 -1.57
C -0.24 -3.47 1.22
C 0.67 0.63 -0.60
H 1.99 -1.05 -0.50
C -0.68 2.80 0.57
C 0.67 0.81 0.78
H -0.04 1.43 -2.46
O 0.47 -1.45 -1.86
H -1.06 4.13 2.06
H -1.54 4.64 0.56
H -0.92 -1.38 -0.33
C -0.39 -2.10 -0.96
O 0.87 -2.58 1.15
H 0.97 -3.79 -0.59
H 2.01 -0.20 -2.05
H 1.18 0.09 1.40
C -0.69 2.62 -0.81
C -0.02 1.55 -1.39
H -0.02 -4.45 1.63
H -1.17 -3.01 1.54
C 1.37 -0.54 -1.24
N -1.40 3.84 1.16
C 0.32 -3.09 -0.08
H 0.01 2.00 2.44
H -1.23 3.33 -1.44
C 0.00 1.88 1.36
SMILES: Nc1ccc(COC[C@@H]2CO2)cc1

31
C10H18O3
H -1.98 4.83 2.08
C 0.64 -2.80 -0.57
O -2.57 2.39 2.63
O -0.78 1.88 1.35
H 0.52 0.66 -0.69
C 2.47 -1.13 -0.74
C -1.36 -0.36 -0.60
H 1.09 0.22 1.60
H 2.76 -0.13 -1.06
C -1.31 4.15 1.56
H 2.69 -1.23 0.32
H -0.28 -1.49 -2.80
H 1.22 -3.53 -1.14
H -0.41 -3.04 -0.73
H -1.47 0.34 2.52
H -1.41 4.28 0.49
O -2.01 0.05 0.61
C 0.15 -0.31 -0.33
H 3.09 -1.85 -1.28
C 0.20 -0.27 1.20
H -1.70 -1.37 -0.83
H 1.00 -0.28 -2.90
H -1.65 0.30 -1.41
H 0.13 -1.28 1.62
C 0.76 -1.28 -2.54
H 0.87 -2.95 0.48
H 1.38 -1.99 -3.08
H -0.28 4.36 1.83
C -1.07 0.48 1.53
C -1.65 2.74 1.92
C 0.99 -1.39 -1.03
SMILES: CC(=O)O[C@@H]1C[C@@H](C(C)(C)C)CO1

31
C10H18O3
O -0.17 -1.84 1.19
H -0.50 -0.55 -1.52
C -0.70 -3.83 0.07
H -1.70 1.68 -1.36
H 1.22 -0.67 -1.13
H 1.71 3.05 -0.61
H 2.57 1.50 -0.71
H 0.70 0.11 -2.62
C 0.40 1.34 -0.88
H 1.86 -0.13 0.81
C 1.28 0.56 1.43
C -1.10 0.41 1.06
C -0.73 2.16 -1.50
C -1.19 -2.65 0.84
H -1.54 -4.46 -0.20
H 1.96 1.27 1.90
C 0.46 -0.02 -1.57
C 0.15 1.23 0.64
H 1.89 2.24 -2.16
C 1.72 2.07 -1.10
H -1.65 -0.01 0.23
H -0.77 3.16 -1.06
H 0.01 -4.40 0.67
H -0.57 2.27 -2.58
H 0.03 2.25 1.01
O -2.34 -2.43 1.13
H -1.79 1.02 1.64
H -1.18 -0.99 2.77
H -0.18 -3.50 -0.83
O 0.65 -0.17 2.49
C -0.53 -0.67 1.96
SMILES: CC(=O)O[C@@H]1C[C@H](C(C)(C)C)CO1